Deprotonation enthalpies of C=CS(=O)(=O)CCC (calculated, isolated molecules, 298.15 K, ±1.9 kJ/mol):

ion formed: atom | deprotonation enthalpy (kJ/mol)
C=CS(=O)(=O)[CH-]CC: C | 1526.7